Geometry, calculated (gas phase, Å, at the energy minimum)

16
C2H8N2O2S2
C -0.69 0.15 1.82
N -0.64 0.02 -0.87
H 1.81 1.12 -2.17
H -0.45 -1.78 1.25
S -0.10 0.99 0.35
O 1.33 0.92 0.36
S 1.10 0.36 -3.01
N -0.16 -1.17 2.00
C 0.34 -0.65 -1.71
H 1.12 -1.06 -1.07
H -1.35 0.51 -1.40
H -0.16 -1.47 -2.23
O -0.79 2.24 0.25
H 0.85 -1.15 2.04
H -0.40 0.81 2.64
H -1.78 0.14 1.75
SMILES: NCS(=O)(=O)NCS